# Geometry and vibrations, computed (gas phase, Å, at the energy minimum)

## COCC1=C[C@H]2C=CC[C@@H]1C2, C10H14O

Frequencies (harmonic, cm-1): 62, 93, 144, 199, 222, 282, 316, 357, 415, 436, 465, 487, 614, 662, 693, 738, 814, 839, 861, 870, 920, 928, 942, 962, 971, 993, 1021, 1040, 1052, 1075, 1128, 1137, 1168, 1187, 1192, 1212, 1219, 1265, 1271, 1303, 1316, 1322, 1332, 1358, 1385, 1391, 1410, 1476, 1480, 1494, 1495, 1499, 1522, 1674, 1680, 2994, 2998, 3022, 3052, 3059, 3068, 3074, 3083, 3098, 3110, 3137, 3155, 3180, 3188
Zero-point energy: 5.989 eV
Entropy at 298.15 K (vibrations below 60 cm^-1 counted as 60): 403.2 J/(mol K)
Rotational constants (GHz): 1.917, 0.936, 0.854

25
C10H14O
C -0.4059 0.0448 -1.5178
H -0.5382 -0.6963 -2.2950
H -3.2082 -0.1500 -0.0319
H 1.5545 -3.0227 1.2871
C 1.2962 -2.4688 0.3890
H 1.4034 -3.1246 -0.4811
H 0.2554 -2.1400 0.4503
C -0.1941 0.6010 1.5517
O 2.1889 -1.3781 0.3069
C -1.5873 0.0838 1.2949
H 1.9419 -1.2205 -1.7428
C 0.4235 1.2506 0.2988
C -1.5057 0.9631 -1.0095
H 0.4452 -0.2090 1.9096
H 2.8159 0.0820 -0.9142
H -0.2325 1.3394 2.3582
C -0.6614 2.0883 -0.3912
C 1.9565 -0.5856 -0.8489
C -2.2135 0.2471 0.1243
H -0.2246 2.7129 -1.1701
H -1.2321 2.7086 0.2998
H 1.3151 1.8168 0.5692
H -2.0806 -0.4411 2.1040
C 0.6904 0.2013 -0.7666
H -2.2027 1.2971 -1.7748

## COc1ccc(C2=C[C@H]3C=CC[C@@H]2C3)cc1, C15H16O

Frequencies (harmonic, cm-1): 43, 48, 96, 108, 150, 220, 246, 256, 278, 310, 344, 410, 421, 435, 471, 482, 508, 541, 604, 624, 648, 675, 709, 735, 801, 817, 823, 833, 851, 854, 872, 918, 934, 949, 956, 974, 976, 981, 1005, 1029, 1048, 1060, 1080, 1087, 1129, 1143, 1183, 1183, 1196, 1202, 1214, 1238, 1255, 1286, 1300, 1304, 1327, 1334, 1334, 1342, 1360, 1377, 1410, 1452, 1474, 1480, 1494, 1506, 1518, 1552, 1617, 1650, 1663, 1678, 3015, 3021, 3050, 3053, 3074, 3088, 3095, 3110, 3157, 3158, 3181, 3184, 3187, 3198, 3205, 3219
Zero-point energy: 7.402 eV
Entropy at 298.15 K (vibrations below 60 cm^-1 counted as 60): 472.9 J/(mol K)
Rotational constants (GHz): 1.615, 0.256, 0.240

32
C15H16O
C 0.0858 0.6023 0.3698
H -0.5496 -2.2187 -0.8584
C 1.3765 -3.0363 -1.2759
C 2.9087 -1.1135 -1.4642
H -0.1485 -0.1295 -2.3659
C 0.6366 -0.6851 -1.8530
H 3.9642 -0.9340 -1.6581
C 1.0373 -0.0586 -0.5253
H 2.8936 -0.0819 0.5918
C -3.9488 2.4514 2.7333
H 2.0007 -1.3446 -3.4537
O -2.5556 2.5373 2.9564
C -2.2092 1.1297 1.0007
C 0.5192 1.3655 1.4669
H -4.4141 3.0525 3.5070
C 0.2116 -2.1508 -1.6409
C 1.9755 -0.6692 -2.5987
C -0.3783 1.9920 2.3065
C -1.7536 1.8775 2.0786
H 1.1625 -4.0771 -1.0660
H -0.0411 2.5873 3.1431
H -1.6624 -0.0706 -0.6758
H 1.5789 1.4829 1.6483
H -3.2637 1.0203 0.8002
H -4.2163 2.8495 1.7530
H -0.2537 -2.5312 -2.5553
C 2.3422 -0.3031 -0.3111
H 2.2167 0.3432 -2.9218
H -4.2983 1.4205 2.8129
C -1.2873 0.5068 0.1580
C 2.6295 -2.5784 -1.1930
H 3.4410 -3.2362 -0.9095

## C[S@](=O)C1=C[C@H]2C=CC[C@@H]1C2, C9H12OS

Frequencies (harmonic, cm-1): 62, 88, 144, 202, 220, 252, 318, 349, 352, 430, 462, 494, 504, 622, 664, 690, 712, 811, 845, 865, 867, 921, 929, 946, 962, 966, 974, 980, 1021, 1048, 1064, 1093, 1121, 1139, 1189, 1205, 1242, 1254, 1298, 1322, 1327, 1332, 1347, 1374, 1410, 1454, 1471, 1474, 1494, 1636, 1678, 3021, 3043, 3055, 3056, 3075, 3107, 3115, 3150, 3159, 3164, 3188, 3221
Zero-point energy: 5.206 eV
Entropy at 298.15 K (vibrations below 60 cm^-1 counted as 60): 411.7 J/(mol K)
Rotational constants (GHz): 1.965, 0.697, 0.673

23
C9H12OS
C -0.2535 0.9985 1.0273
C -0.0464 -0.2665 1.8469
H 1.1517 -0.9046 -1.2124
H -1.4151 -1.2256 -1.4460
H 0.2632 -0.0865 2.8735
H 1.0716 -2.0567 1.2281
S -0.3231 1.8341 -1.5718
C -1.3346 -1.0611 1.7738
H -0.5125 -2.6151 -0.8850
C 1.3821 2.0734 -2.0951
C 0.4337 -0.7304 -0.4110
H 1.9795 -0.5282 1.1002
H 1.3603 2.7470 -2.9479
C 0.0338 0.7249 -0.2487
C 1.0013 -0.9956 0.9918
C -1.6750 -1.6631 0.6300
H -0.6832 1.9240 1.3810
H -2.6058 -2.2120 0.5620
C -0.8192 -1.6021 -0.6099
H 1.8126 1.1160 -2.3839
H 1.9277 2.5186 -1.2661
O -0.7639 3.1147 -0.9739
H -1.9852 -1.1038 2.6372

## Clc1ccc(C2=C[C@H]3C=CC[C@@H]2C3)cc1, C14H13Cl

Frequencies (harmonic, cm-1): 40, 51, 108, 131, 222, 243, 282, 303, 326, 405, 413, 438, 460, 483, 504, 547, 623, 644, 666, 702, 725, 745, 817, 827, 837, 853, 857, 873, 918, 935, 956, 964, 975, 980, 982, 1006, 1032, 1049, 1061, 1082, 1122, 1124, 1144, 1184, 1197, 1205, 1239, 1256, 1298, 1301, 1312, 1326, 1330, 1334, 1360, 1376, 1409, 1434, 1474, 1495, 1531, 1607, 1640, 1652, 1678, 3016, 3050, 3055, 3078, 3099, 3112, 3160, 3183, 3190, 3194, 3199, 3211, 3213
Zero-point energy: 6.252 eV
Entropy at 298.15 K (vibrations below 60 cm^-1 counted as 60): 451.0 J/(mol K)
Rotational constants (GHz): 1.734, 0.246, 0.234

28
C14H13Cl
C 2.0977 0.4278 -0.0910
C -0.1996 -0.5195 0.0441
C 3.6400 0.2336 1.7304
C 1.1182 -0.2621 0.6293
C 3.3534 0.6802 0.4507
H -1.4099 -1.1470 1.7290
H 0.2723 -0.3795 -2.0942
H -1.3909 -2.1726 -1.7298
C -0.5507 -0.2025 -1.4025
Cl 5.2013 0.5360 2.4149
C -1.3079 -0.9528 0.6705
C 2.6899 -0.4612 2.4718
H -0.3284 1.9374 -1.0581
H -2.3451 -0.8736 -2.4901
C -2.4780 -0.9526 -0.2967
H -2.8062 2.4472 -0.8618
C -3.0743 0.4408 -0.3018
H 4.1020 1.2162 -0.1136
H -3.2284 -1.7121 -0.0891
C 1.4433 -0.7034 1.9193
H -4.0310 0.6161 0.1729
H 0.7138 -1.2557 2.4950
C -2.3960 1.4450 -0.8653
H 1.8825 0.7812 -1.0895
H -1.1148 1.5343 -2.5686
C -1.0485 1.2515 -1.5140
C -1.7380 -1.1448 -1.6269
H 2.9332 -0.8081 3.4651